Geometry (computed, isolated molecules, Å, at the energy minimum)

15
C5H6O3S
O 0.124 -1.721 -0.871
S -2.423 0.610 0.556
C 1.301 0.516 1.124
H 0.286 -1.270 1.611
H -0.358 0.169 2.421
H -2.046 -0.007 -2.269
C -0.961 -0.066 -2.215
C 0.033 -0.216 1.482
H -0.565 -0.638 -3.047
H -0.576 0.954 -2.240
O 2.217 0.419 2.100
C -0.539 -0.708 -0.932
H 2.993 0.910 1.801
O 1.484 1.121 0.101
C -0.969 -0.073 0.376
SMILES: CC(=O)C(=S)CC(=O)O